Molecules relaxed and distorted, calculated positions (Å). Atoms in the order of the SMILES, hydrogens last

O=C[C@H](CBr)C1CCC1

Relaxed:
atom  x (Å)   y (Å)   z (Å)
O1    1.786   0.805   -2.264
C2    1.574   1.119   -1.120
C3    0.226   1.007   -0.451
C4    0.015   2.121   0.551
Br5   0.035   3.863   -0.318
C6    0.163   -0.343  0.260
C7    0.164   -1.626  -0.601
C8    -0.853  -2.232  0.390
C9    -1.192  -0.798  0.855
H10   2.398   1.467   -0.467
H11   -0.541  1.039   -1.227
H12   -0.946  2.040   1.048
H13   0.808   2.151   1.294
H14   0.944   -0.402  1.023
H15   -0.289  -1.433  -1.573
H16   1.112   -2.138  -0.750
H17   -0.355  -2.795  1.177
H18   -1.661  -2.833  -0.019
H19   -1.369  -0.629  1.914
H20   -2.019  -0.382  0.279

7.166 eV higher:
atom  x (Å)   y (Å)   z (Å)
O1    1.693   0.628   -2.263
C2    1.742   1.131   -0.959
C3    0.291   1.006   -0.571
C4    0.019   2.107   0.569
Br5   -0.084  3.908   -0.445
C6    0.288   -0.252  0.396
C7    0.242   -1.599  -0.436
C8    -0.813  -2.236  0.449
C9    -1.316  -0.808  0.780
H10   2.383   1.444   -0.341
H11   -0.553  1.053   -1.017
H12   -1.119  2.265   1.061
H13   0.833   2.102   1.263
H14   0.995   -0.305  1.029
H15   -0.278  -1.504  -1.565
H16   1.088   -1.955  -0.736
H17   -0.432  -2.888  1.258
H18   -1.592  -2.734  -0.021
H19   -1.294  -0.665  1.973
H20   -1.989  -0.478  0.279

CC(=O)C(=O)C(=O)C(C)(C)C

9.442 eV higher:
atom  x (Å)   y (Å)   z (Å)
C1    -2.072  2.740   1.237
C2    -1.488  1.814   0.225
O3    -1.588  1.840   -0.814
C4    -0.684  0.728   0.691
O5    -0.319  0.737   2.038
C6    -0.631  -0.415  0.067
O7    -1.697  -1.212  -0.168
C8    0.800   -0.996  -0.505
C9    1.288   -1.776  0.754
C10   0.373   -2.131  -1.533
C11   1.452   0.151   -0.857
H12   -2.934  2.386   1.823
H13   -2.575  3.643   0.800
H14   -1.429  3.112   1.944
H15   2.491   -2.232  0.455
H16   0.784   -2.508  1.127
H17   1.550   -0.893  1.551
H18   1.410   -2.566  -2.042
H19   -0.131  -2.841  -1.326
H20   0.152   -1.522  -2.198
H21   0.909   0.706   -1.790
H22   1.753   0.871   -0.205
H23   2.467   -0.303  -1.251

Relaxed:
atom  x (Å)   y (Å)   z (Å)
C1    -2.116  2.858   1.246
C2    -1.512  1.869   0.303
O3    -1.530  1.951   -0.903
C4    -0.740  0.698   0.920
O5    -0.268  0.763   2.031
C6    -0.655  -0.556  0.047
O7    -1.711  -1.115  -0.147
C8    0.692   -1.037  -0.450
C9    1.416   -1.703  0.730
C10   0.480   -2.043  -1.573
C11   1.497   0.167   -0.943
H12   -2.862  2.357   1.865
H13   -2.572  3.667   0.686
H14   -1.349  3.237   1.920
H15   2.393   -2.051  0.393
H16   0.853   -2.560  1.094
H17   1.560   -1.007  1.554
H18   1.447   -2.416  -1.910
H19   -0.121  -2.884  -1.235
H20   -0.030  -1.583  -2.418
H21   0.975   0.689   -1.746
H22   1.694   0.875   -0.138
H23   2.459   -0.177  -1.323

C#C/C=C/CO[C@H](C=C)COC

Relaxed:
atom  x (Å)   y (Å)   z (Å)
C1    -3.974  3.023   -1.214
C2    -3.075  2.520   -0.585
C3    -1.996  1.956   0.157
C4    -1.987  0.698   0.615
C5    -0.852  0.134   1.407
O6    -0.328  -1.046  0.809
C7    0.385   -0.823  -0.393
C8    0.145   -1.961  -1.342
C9    -0.637  -3.005  -1.083
C10   1.870   -0.689  -0.115
O11   2.107   0.516   0.579
C12   3.468   0.659   0.911
H13   -4.770  3.455   -1.767
H14   -1.148  2.602   0.356
H15   -2.822  0.040   0.408
H16   -1.202  -0.185  2.389
H17   -0.067  0.880   1.542
H18   0.043   0.106   -0.863
H19   0.667   -1.893  -2.290
H20   -1.160  -3.082  -0.142
H21   -0.765  -3.792  -1.810
H22   2.426   -0.692  -1.062
H23   2.198   -1.547  0.482
H24   3.804   -0.157  1.558
H25   3.578   1.603   1.437
H26   4.093   0.673   0.013

2.739 eV higher:
atom  x (Å)   y (Å)   z (Å)
C1    -3.971  3.017   -1.245
C2    -2.965  2.468   -0.572
C3    -1.998  1.916   0.115
C4    -1.939  0.654   0.572
C5    -0.824  0.187   1.466
O6    -0.366  -1.083  0.804
C7    0.432   -0.782  -0.410
C8    0.166   -1.960  -1.307
C9    -0.718  -3.084  -1.128
C10   1.856   -0.745  -0.082
O11   2.160   0.570   0.587
C12   3.476   0.651   0.951
H13   -4.742  3.491   -1.762
H14   -1.172  2.646   0.400
H15   -2.824  0.039   0.309
H16   -1.248  -0.216  2.391
H17   -0.096  0.897   1.491
H18   0.013   0.125   -0.854
H19   0.629   -1.895  -2.229
H20   -1.108  -3.110  -0.149
H21   -0.704  -3.721  -1.847
H22   2.396   -0.746  -1.058
H23   2.205   -1.625  0.498
H24   3.822   -0.131  1.490
H25   3.594   1.596   1.461
H26   4.054   0.658   0.096

O=C(CCl)/N=C/C(F)F

Relaxed:
atom  x (Å)   y (Å)   z (Å)
O1    2.383   -0.022  -0.192
C2    1.370   0.084   0.449
C3    1.304   -0.213  1.929
Cl4   0.040   -1.420  2.260
N5    0.176   0.600   -0.089
C6    -0.461  -0.092  -0.934
C7    -1.708  0.471   -1.549
F8    -2.752  -0.336  -1.246
F9    -1.573  0.469   -2.897
H10   2.257   -0.616  2.248
H11   1.054   0.687   2.483
H12   -0.167  -1.092  -1.255
H13   -1.921  1.481   -1.208

1.499 eV higher:
atom  x (Å)   y (Å)   z (Å)
O1    2.383   -0.022  -0.192
C2    1.370   0.084   0.449
C3    1.304   -0.213  1.929
Cl4   0.040   -1.420  2.260
N5    0.176   0.600   -0.089
C6    -0.461  -0.092  -0.934
C7    -1.708  0.471   -1.549
F8    -2.752  -0.336  -1.246
F9    -1.532  0.467   -3.301
H10   2.257   -0.616  2.248
H11   1.054   0.687   2.483
H12   -0.167  -1.092  -1.255
H13   -1.921  1.481   -1.208